## Effects of one substituent, computed (gas phase, 298.15 K, ±2 kJ/mol)

### Addition of methanol to the carbonyl group with CO

substituent: molecule | product | reaction enthalpy (kJ/mol)
phenoxy: O=C(COc1ccccc1)Cc1ccco1 | COC(O)(COc1ccccc1)Cc1ccco1 | -48
trifluoromethyl: O=C(Cc1ccco1)CC(F)(F)F | COC(O)(Cc1ccco1)CC(F)(F)F | -45
4-pyridyl: O=C(Cc1ccncc1)Cc1ccco1 | COC(O)(Cc1ccncc1)Cc1ccco1 | -43
H: 2-(2-oxopropyl)furan, CC(=O)Cc1ccco1 | COC(C)(O)Cc1ccco1 | -42
methyl: CCC(=O)Cc1ccco1 | CCC(O)(Cc1ccco1)OC | -40
dimethylphosphino: CP(C)CC(=O)Cc1ccco1 | COC(O)(Cc1ccco1)CP(C)C | -39
hydroxymethyl: O=C(CCO)Cc1ccco1 | COC(O)(CCO)Cc1ccco1 | -33

### Bond dissociation enthalpy

substituent: molecule | product | bond dissociation enthalpy (kJ/mol)
bromo: CC(=O)NCC(=O)CBr | [CH2]NC(C)=O + O=[C]CBr | 323
dimethylamino: CC(=O)NCC(=O)CN(C)C | [CH2]NC(C)=O + CN(C)C[C]=O | 324
tert-butyl: CC(=O)NCC(=O)CC(C)(C)C | [CH2]NC(C)=O + CC(C)(C)C[C]=O | 326
amino: CC(=O)NCC(=O)CN | [CH2]NC(C)=O + NC[C]=O | 327
chloro: CC(=O)NCC(=O)CCl | [CH2]NC(C)=O + O=[C]CCl | 327
trifluoromethyl: CC(=O)NCC(=O)CC(F)(F)F | [CH2]NC(C)=O + O=[C]CC(F)(F)F | 328
cyclopropyl: CC(=O)NCC(=O)CC1CC1 | [CH2]NC(C)=O + O=[C]CC1CC1 | 329
vinyl: C=CCC(=O)CNC(C)=O | C=CC[C]=O + [CH2]NC(C)=O | 329
H: CC(=O)CNC(C)=O | C[C]=O + [CH2]NC(C)=O | 329
mercapto: CC(=O)NCC(=O)CS | [CH2]NC(C)=O + O=[C]CS | 329
methoxy: COCC(=O)CNC(C)=O | COC[C]=O + [CH2]NC(C)=O | 329
ethyl: CCCC(=O)CNC(C)=O | CCC[C]=O + [CH2]NC(C)=O | 330
methyl: CCC(=O)CNC(C)=O | CC[C]=O + [CH2]NC(C)=O | 330
isopropyl: CC(=O)NCC(=O)CC(C)C | [CH2]NC(C)=O + CC(C)C[C]=O | 330
acetoxy: CC(=O)NCC(=O)COC(C)=O | [CH2]NC(C)=O + CC(=O)OC[C]=O | 331
formyl: CC(=O)NCC(=O)CC=O | [CH2]NC(C)=O + O=[C]CC=O | 331
carbamoyl: CC(=O)NCC(=O)CC(N)=O | [CH2]NC(C)=O + NC(=O)C[C]=O | 331
benzyl: CC(=O)NCC(=O)CCc1ccccc1 | [CH2]NC(C)=O + O=[C]CCc1ccccc1 | 331
acetyl: CC(=O)CC(=O)CNC(C)=O | CC(=O)C[C]=O + [CH2]NC(C)=O | 331
aminomethyl: CC(=O)NCC(=O)CCN | [CH2]NC(C)=O + NCC[C]=O | 332
carboxy: CC(=O)NCC(=O)CC(=O)O | [CH2]NC(C)=O + O=[C]CC(=O)O | 332
methylthio: CSCC(=O)CNC(C)=O | CSC[C]=O + [CH2]NC(C)=O | 332
methylperoxy: COOCC(=O)CNC(C)=O | COOC[C]=O + [CH2]NC(C)=O | 332
phenyl: CC(=O)NCC(=O)Cc1ccccc1 | [CH2]NC(C)=O + O=[C]Cc1ccccc1 | 332
hydroxymethyl: CC(=O)NCC(=O)CCO | [CH2]NC(C)=O + O=[C]CCO | 332
fluoro: CC(=O)NCC(=O)CF | [CH2]NC(C)=O + O=[C]CF | 333
azidocarbonyl: CC(=O)NCC(=O)CC(=O)N=[N+]=[N-] | [CH2]NC(C)=O + [N-]=[N+]=NC(=O)C[C]=O | 333
methoxycarbonyl: COC(=O)CC(=O)CNC(C)=O | COC(=O)C[C]=O + [CH2]NC(C)=O | 333
ethynyl: C#CCC(=O)CNC(C)=O | C#CC[C]=O + [CH2]NC(C)=O | 334
acetamido: CC(=O)NCC(=O)CNC(C)=O | [CH2]NC(C)=O + CC(=O)NC[C]=O | 336
cyano: CC(=O)NCC(=O)CC#N | [CH2]NC(C)=O + N#CC[C]=O | 336
hydroxy: CC(=O)NCC(=O)CO | [CH2]NC(C)=O + O=[C]CO | 336
nitro: CC(=O)NCC(=O)C[N+](=O)[O-] | [CH2]NC(C)=O + O=[C]C[N+](=O)[O-] | 339
methylsulfonyl: CC(=O)NCC(=O)CS(C)(=O)=O | [CH2]NC(C)=O + CS(=O)(=O)C[C]=O | 346
dimethoxyphosphoryl: COP(=O)(CC(=O)CNC(C)=O)OC | COP(=O)(C[C]=O)OC + [CH2]NC(C)=O | 349
dimethylphosphoryl: CC(=O)NCC(=O)CP(C)(C)=O | [CH2]NC(C)=O + CP(C)(=O)C[C]=O | 350
phosphono: CC(=O)NCC(=O)CP(=O)(O)O | [CH2]NC(C)=O + O=[C]CP(=O)(O)O | 357

substituent: molecule | product | bond dissociation enthalpy (kJ/mol)
cyclopropyl: COCC(=O)c1cccc(C2CC2)c1 | [CH2]OC + O=[C]c1cccc(C2CC2)c1 | 327
aminomethyl: COCC(=O)c1cccc(CN)c1 | [CH2]OC + NCc1cccc([C]=O)c1 | 327
dimethylamino: COCC(=O)c1cccc(N(C)C)c1 | [CH2]OC + CN(C)c1cccc([C]=O)c1 | 327
amino: COCC(=O)c1cccc(N)c1 | [CH2]OC + Nc1cccc([C]=O)c1 | 327
methyl: COCC(=O)c1cccc(C)c1 | [CH2]OC + Cc1cccc([C]=O)c1 | 327
ethyl: CCc1cccc(C(=O)COC)c1 | CCc1cccc([C]=O)c1 + [CH2]OC | 327
H: COCC(=O)c1ccccc1 | [CH2]OC + O=[C]c1ccccc1 | 328
isopropyl: COCC(=O)c1cccc(C(C)C)c1 | [CH2]OC + CC(C)c1cccc([C]=O)c1 | 328
methoxy: COCC(=O)c1cccc(OC)c1 | [CH2]OC + COc1cccc([C]=O)c1 | 328
tert-butyl: COCC(=O)c1cccc(C(C)(C)C)c1 | [CH2]OC + CC(C)(C)c1cccc([C]=O)c1 | 328
hydroxymethyl: COCC(=O)c1cccc(CO)c1 | [CH2]OC + O=[C]c1cccc(CO)c1 | 328
methylthio: COCC(=O)c1cccc(SC)c1 | [CH2]OC + CSc1cccc([C]=O)c1 | 328
benzyl: COCC(=O)c1cccc(Cc2ccccc2)c1 | [CH2]OC + O=[C]c1cccc(Cc2ccccc2)c1 | 329
vinyl: C=Cc1cccc(C(=O)COC)c1 | C=Cc1cccc([C]=O)c1 + [CH2]OC | 329
hydroxy: COCC(=O)c1cccc(O)c1 | [CH2]OC + O=[C]c1cccc(O)c1 | 329
mercapto: COCC(=O)c1cccc(S)c1 | [CH2]OC + O=[C]c1cccc(S)c1 | 329
phenyl: COCC(=O)c1cccc(-c2ccccc2)c1 | [CH2]OC + O=[C]c1cccc(-c2ccccc2)c1 | 329
ethynyl: C#Cc1cccc(C(=O)COC)c1 | C#Cc1cccc([C]=O)c1 + [CH2]OC | 329
acetamido: COCC(=O)c1cccc(NC(C)=O)c1 | [CH2]OC + CC(=O)Nc1cccc([C]=O)c1 | 329
methoxycarbonyl: COCC(=O)c1cccc(C(=O)OC)c1 | [CH2]OC + COC(=O)c1cccc([C]=O)c1 | 329
fluoro: COCC(=O)c1cccc(F)c1 | [CH2]OC + O=[C]c1cccc(F)c1 | 330
acetoxy: COCC(=O)c1cccc(OC(C)=O)c1 | [CH2]OC + CC(=O)Oc1cccc([C]=O)c1 | 330
chloro: COCC(=O)c1cccc(Cl)c1 | [CH2]OC + O=[C]c1cccc(Cl)c1 | 330
bromo: COCC(=O)c1cccc(Br)c1 | [CH2]OC + O=[C]c1cccc(Br)c1 | 330
carboxy: COCC(=O)c1cccc(C(=O)O)c1 | [CH2]OC + O=[C]c1cccc(C(=O)O)c1 | 330
acetyl: COCC(=O)c1cccc(C(C)=O)c1 | [CH2]OC + CC(=O)c1cccc([C]=O)c1 | 330
formyl: COCC(=O)c1cccc(C=O)c1 | [CH2]OC + O=[C]c1cccc(C=O)c1 | 331
carbamoyl: COCC(=O)c1cccc(C(N)=O)c1 | [CH2]OC + NC(=O)c1cccc([C]=O)c1 | 331
trifluoromethyl: COCC(=O)c1cccc(C(F)(F)F)c1 | [CH2]OC + O=[C]c1cccc(C(F)(F)F)c1 | 331
cyano: COCC(=O)c1cccc(C#N)c1 | [CH2]OC + N#Cc1cccc([C]=O)c1 | 332
nitro: COCC(=O)c1cccc([N+](=O)[O-])c1 | [CH2]OC + O=[C]c1cccc([N+](=O)[O-])c1 | 333
methylsulfonyl: COCC(=O)c1cccc(S(C)(=O)=O)c1 | [CH2]OC + CS(=O)(=O)c1cccc([C]=O)c1 | 333